**Isomers, calculated (gas phase, 298.15 K, from a machine-learned potential, ±0.8 kJ/mol)**

**CH3BO4**

isomer: enthalpy above the lowest of these (kJ/mol)
[O-]/[O+]=C\B(O)O: 0
[O-]/[O+]=C/B(O)O: 39

**C7H11NO3S**

CC(=O)C/N=C/C=C/S(C)(=O)=O: 0
CC(=O)C/N=C/C=C\S(C)(=O)=O: 5
CC(=O)C/N=C\C=C\S(C)(=O)=O: 10
CC(=O)C/N=C\C=C/S(C)(=O)=O: 23